**Calculated conformers (gas phase, atoms numbered as in the SMILES, hydrogens last, ±0.004 eV)**

C=C[C@H](CC#N)OC/C=C/C(C)=O

conformer: shape, relative energy (eV)
1: C1-C2-C3-C4 -121°; C2-C3-C4-C5 174°; C2-C3-O7-C8 -74°; C3-O7-C8-C9 -82°; O7-C8-C9-C10 -11°, 0.000
2: C1-C2-C3-C4 -115°; C2-C3-C4-C5 64°; C2-C3-O7-C8 -70°; C3-O7-C8-C9 178°; O7-C8-C9-C10 -3°, 0.056
3: C1-C2-C3-C4 -120°; C2-C3-C4-C5 174°; C2-C3-O7-C8 -77°; C3-O7-C8-C9 175°; O7-C8-C9-C10 -2°, 0.073
4: C1-C2-C3-C4 -117°; C2-C3-C4-C5 65°; C2-C3-O7-C8 -68°; C3-O7-C8-C9 -174°; O7-C8-C9-C10 -131°, 0.074
5: C1-C2-C3-C4 -119°; C2-C3-C4-C5 -58°; C2-C3-O7-C8 -67°; C3-O7-C8-C9 178°; O7-C8-C9-C10 130°, 0.078

C=C[C@H](CC#N)OC/C=C\C(C)=O

1: C1-C2-C3-C4 -121°; C2-C3-C4-C5 177°; C2-C3-O7-C8 -73°; C3-O7-C8-C9 -176°; O7-C8-C9-C10 -180°, 0.000
2: C1-C2-C3-C4 -118°; C2-C3-C4-C5 64°; C2-C3-O7-C8 -71°; C3-O7-C8-C9 178°; O7-C8-C9-C10 180°, 0.001
3: C1-C2-C3-C4 -120°; C2-C3-C4-C5 -57°; C2-C3-O7-C8 -69°; C3-O7-C8-C9 179°; O7-C8-C9-C10 178°, 0.003
4: C1-C2-C3-C4 109°; C2-C3-C4-C5 60°; C2-C3-O7-C8 -80°; C3-O7-C8-C9 -78°; O7-C8-C9-C10 172°, 0.052

C=C[C@H](CC#N)OC/C=C\C(F)(F)F

1: C1-C2-C3-C4 -123°; C2-C3-C4-C5 176°; C2-C3-O7-C8 -83°; C3-O7-C8-C9 -75°; O7-C8-C9-C10 138°, 0.000
2: C1-C2-C3-C4 -120°; C2-C3-C4-C5 176°; C2-C3-O7-C8 -73°; C3-O7-C8-C9 -177°; O7-C8-C9-C10 -166°, 0.051
3: C1-C2-C3-C4 -118°; C2-C3-C4-C5 -57°; C2-C3-O7-C8 -67°; C3-O7-C8-C9 -180°; O7-C8-C9-C10 148°, 0.054
4: C1-C2-C3-C4 -116°; C2-C3-C4-C5 176°; C2-C3-O7-C8 -97°; C3-O7-C8-C9 75°; O7-C8-C9-C10 -131°, 0.093
5: C1-C2-C3-C4 -120°; C2-C3-C4-C5 -55°; C2-C3-O7-C8 -66°; C3-O7-C8-C9 -161°; O7-C8-C9-C10 52°, 0.113

C=C[C@H](CC#N)OC/C=C/C(N)=O

1: C1-C2-C3-C4 -121°; C2-C3-C4-C5 170°; C2-C3-O7-C8 -79°; C3-O7-C8-C9 -83°; O7-C8-C9-C10 -12°, 0.000
2: C1-C2-C3-C4 -118°; C2-C3-C4-C5 173°; C2-C3-O7-C8 -101°; C3-O7-C8-C9 -75°; O7-C8-C9-C10 119°; hydrogen bond N12-H···N6 2.23 Å, 0.047
3: C1-C2-C3-C4 -120°; C2-C3-C4-C5 -59°; C2-C3-O7-C8 -46°; C3-O7-C8-C9 102°; O7-C8-C9-C10 4°, 0.084
4: C1-C2-C3-C4 -116°; C2-C3-C4-C5 65°; C2-C3-O7-C8 -69°; C3-O7-C8-C9 175°; O7-C8-C9-C10 128°, 0.175